**Isomers, computed (isolated molecules, 298.15 K)**

C7H12F2N2O2 (±1 kJ/mol):

isomer,relative enthalpy (kJ/mol)
CO[C@@]1(C(F)F)N[C@@H](N)[C@H]1C(C)=O,20
CO[C@@]1(C(F)F)N[C@H](N)[C@@H]1C(C)=O,12
CO[C@@]1(C(F)F)N[C@H](N)[C@H]1C(C)=O,10
CO[C@@]1(C(F)F)N[C@@H](N)[C@@H]1C(C)=O,0

C13H22N2OS (±1.1 kJ/mol):

isomer,relative enthalpy (kJ/mol)
C1CC[C@@H](N[C@@H]2CC[C@H]3C[C@@H]4OSC[C@]342)NC1,9
C1CC[C@@H](N[C@@H]2CC[C@@H]3C[C@H]4OSC[C@]324)NC1,0

C11H22FNO4S (±1.2 kJ/mol):

isomer,relative enthalpy (kJ/mol)
CC(C)[C@@H]1CO[C@@H](F)C[C@@](C)(S(N)(=O)=O)[C@H]1CO,14
CC(C)[C@@H]1CO[C@@H](F)C[C@](C)(S(N)(=O)=O)[C@H]1CO,12
CC(C)[C@@H]1CO[C@@H](F)C[C@@](C)(S(N)(=O)=O)[C@@H]1CO,2
CC(C)[C@@H]1CO[C@@H](F)C[C@](C)(S(N)(=O)=O)[C@@H]1CO,0

C15H13ClO2 (±1.2 kJ/mol):

isomer,relative enthalpy (kJ/mol)
C=C[C@@H](O/C=C/c1ccc(Cl)cc1)c1ccco1,2
C=C[C@@H](O/C=C\c1ccc(Cl)cc1)c1ccco1,0

C8H11NO2 (±2 kJ/mol):

isomer,relative enthalpy (kJ/mol)
CC(=O)N[C@@H]1C=C([C@H]2CO2)C1,173
CC#C[C@@H](O)[C@H](O)CCC#N,141
CO[C@@H](O)Cc1ccncc1,0

C12H15OP (±1 kJ/mol):

isomer,relative enthalpy (kJ/mol)
CP(C)CC(=O)/C=C\c1ccccc1,18
CP(C)CC(=O)/C=C/c1ccccc1,0

C6H6FNO (±0.8 kJ/mol):

isomer,relative enthalpy (kJ/mol)
C#C[C@@H]1C(=O)N[C@H]1CF,1
C#C[C@@H]1C(=O)N[C@@H]1CF,0

C11H15FN6OS (±1.3 kJ/mol):

isomer,relative enthalpy (kJ/mol)
NN[C@@H](Cc1cc[nH]n1)[C@@H]1Cc2onnc2[C@H](F)CS1,11
NN[C@@H](Cc1cc[nH]n1)[C@@H]1Cc2onnc2[C@@H](F)CS1,5
NN[C@@H](Cc1cc[nH]n1)[C@H]1Cc2onnc2[C@H](F)CS1,5
NN[C@@H](Cc1cc[nH]n1)[C@H]1Cc2onnc2[C@@H](F)CS1,0